Bond strengths of Oc1cc(Cl)on1, computed (gas phase, 298.15 K, ±1.8 kJ/mol)

| bond | radicals formed | bond dissociation enthalpy (kJ/mol) |
| --- | --- | --- |
| O-H | [O]c1cc(Cl)on1 + hydrogen atom, [H] | 392 |
| C-Cl | Oc1c[c]on1 + chlorine atom, [Cl] | 416 |
| C-O | hydroxyl radical, [OH] + Clc1c[c]no1 | 491 |
| C-H | Oc1[c]c(Cl)on1 + hydrogen atom, [H] | 517 |